Reaction thermochemistry (calculated, isolated molecules, 298.15 K, ±0.6 kcal/mol):

reaction: type | ΔH (kcal/mol) | Gibbs energy of reaction (kcal/mol)
CO[SiH2]c1ccncc1 + nitric acid, O[N+](=O)[O-] → CO[SiH2]c1ccncc1[N+](=O)[O-] + water, O: nitration of the aromatic ring with nitric acid | -32.6 | -30.4
CO[SiH2]c1ccncc1 + chlorine, ClCl → CO[SiH2]c1ccncc1Cl + hydrogen chloride, Cl: chlorination of the aromatic ring | -30.0 | -29.5
CO[SiH2]c1ccncc1 + chlorine, ClCl → CO[SiH2]c1ccnc(Cl)c1 + hydrogen chloride, Cl: chlorination of the aromatic ring | -30.9 | -30.2
CO[SiH2]c1ccncc1 + chlorine, ClCl → ClCO[SiH2]c1ccncc1 + hydrogen chloride, Cl: chlorination of a saturated carbon | -31.7 | -30.3
CO[SiH2]c1ccncc1 + nitric acid, O[N+](=O)[O-] → CO[SiH2]c1ccnc([N+](=O)[O-])c1 + water, O: nitration of the aromatic ring with nitric acid | -28.5 | -27.0